# Effects of one substituent (computed, gas phase, 298.15 K, machine-learned potential, ±2 kJ/mol)

## Bond dissociation enthalpy

substituent	molecule	product	bond dissociation enthalpy (kJ/mol)
acetamido	COP(=O)(OC)OCNC(C)=O	[CH2]OP(=O)(OC)OCNC(C)=O + [H]	417
cyclopropyl	COP(=O)(OC)OCC1CC1	[CH2]OP(=O)(OC)OCC1CC1 + [H]	417
tert-butyl	COP(=O)(OC)OCC(C)(C)C	[CH2]OP(=O)(OC)OCC(C)(C)C + [H]	417
4-aminophenyl	COP(=O)(OC)OCc1ccc(N)cc1	[CH2]OP(=O)(OC)OCc1ccc(N)cc1 + [H]	419
amino	COP(=O)(OC)OCN	[CH2]OP(=O)(OC)OCN + [H]	419
methylthio	COP(=O)(OC)OCSC	[CH2]OP(=O)(OC)OCSC + [H]	420
fluoromethyl	COP(=O)(OC)OCCF	[CH2]OP(=O)(OC)OCCF + [H]	420
trifluoromethyl	COP(=O)(OC)OCC(F)(F)F	[CH2]OP(=O)(OC)OCC(F)(F)F + [H]	421

substituent	molecule	product	bond dissociation enthalpy (kJ/mol)
methylsulfonyl	CS(=O)(=O)CS(=O)(=O)NCCO	CS(=O)(=O)CS(=O)(=O)N[CH]CO + [H]	391
hydroxymethyl	O=S(=O)(CCO)NCCO	O=S(=O)(CCO)N[CH]CO + [H]	395
methyl	CCS(=O)(=O)NCCO	CCS(=O)(=O)N[CH]CO + [H]	396
fluoro	O=S(=O)(CF)NCCO	O=S(=O)(CF)N[CH]CO + [H]	397
carbamoyl	NC(=O)CS(=O)(=O)NCCO	NC(=O)CS(=O)(=O)N[CH]CO + [H]	398
nitro	O=[N+]([O-])CS(=O)(=O)NCCO	O=[N+]([O-])CS(=O)(=O)N[CH]CO + [H]	403
ethynyl	C#CCS(=O)(=O)NCCO	C#CCS(=O)(=O)N[CH]CO + [H]	404
aminomethyl	NCCS(=O)(=O)NCCO	NCCS(=O)(=O)N[CH]CO + [H]	407

## Proton affinity

substituent	molecule	product	proton affinity (kJ/mol)
formyl	CN(CC=O)[N+](=O)[O-]	C[NH+](CC=O)[N+](=O)[O-]	808
4-(trifluoromethyl)phenyl	CN(Cc1ccc(C(F)(F)F)cc1)[N+](=O)[O-]	C[NH+](Cc1ccc(C(F)(F)F)cc1)[N+](=O)[O-]	818
silyl	CN(C[SiH3])[N+](=O)[O-]	C[NH+](C[SiH3])[N+](=O)[O-]	823
cyclopropyl	CN(CC1CC1)[N+](=O)[O-]	C[NH+](CC1CC1)[N+](=O)[O-]	836
dimethylamino	CN(C)CN(C)[N+](=O)[O-]	CN(C)C[NH+](C)[N+](=O)[O-]	839
4-methylphenyl	Cc1ccc(CN(C)[N+](=O)[O-])cc1	Cc1ccc(C[NH+](C)[N+](=O)[O-])cc1	846
4-aminophenyl	CN(Cc1ccc(N)cc1)[N+](=O)[O-]	C[NH+](Cc1ccc(N)cc1)[N+](=O)[O-]	858
aminomethyl	CN(CCN)[N+](=O)[O-]	C[NH+](CCN)[N+](=O)[O-]	860